Reaction thermochemistry, computed (gas phase, 298.15 K, from a machine-learned potential, ±0.9 kcal/mol)

reaction	type	reaction enthalpy (kcal/mol)
CN(c1cocn1)C1CNCC2OCCC21 + ClCl → CN(c1ncoc1Cl)C1CNCC2OCCC21 + Cl	chlorination of the aromatic ring	-22.7
CN(c1csnn1)C1CCC2CCCCC21 + ClCl → CN(c1csnn1)C1CC(Cl)C2CCCCC21 + Cl	chlorination of a saturated carbon	-30.3
CN(c1nc2c(s1)C(Br)CN2)c1ccncc1C(N)=O + ClCl → CN(c1nc2c(s1)C(Br)CN2)c1ccnc(Cl)c1C(N)=O + Cl	chlorination of the aromatic ring	-28.6
CN(c1nccc(CN)n1)c1nnc[nH]1 + ClCl → NCc1ccnc(N(CCl)c2nnc[nH]2)n1 + Cl	chlorination of a saturated carbon	-28.6